## Calculated bonds broken and formed (gas phase, 298.15 K, bond dissociation enthalpies in kJ/mol, ±2 kJ/mol)

COC(=O)C(C)CCCc1ccccc1 + ClCl (chlorine) → COC(=O)C(C)CCCCl + Clc1ccccc1 (chlorobenzene): ΔH -90.1 kJ/mol
  broken: C-C in COC(=O)C(C)CCCc1ccccc1 430.6, Cl-Cl in ClCl (chlorine) 242.0
  formed: C-Cl in COC(=O)C(C)CCCCl 357.3, C-Cl in Clc1ccccc1 (chlorobenzene) 405.4

CSc1cnc(OC(C)=O)nc1 + [H][H] (hydrogen) → C (methane) + CC(=O)Oc1ncc(S)cn1: ΔH -56.0 kJ/mol
  broken: C-S in CSc1cnc(OC(C)=O)nc1 283.8, H-H in [H][H] (hydrogen) 435.4
  formed: C-H in C (methane) 438.0, S-H in CC(=O)Oc1ncc(S)cn1 337.2